**Enthalpies of isomers (computed, isolated molecules, 298.15 K)**

**C8H10 (±0.8 kJ/mol)**

isomer                       relative enthalpy (kJ/mol)
C#C[C@H]1[C@H]2CCC[C@@H]12   11
C#C[C@@H]1[C@H]2CCC[C@@H]12  0

**C10H17NO4S2 (±1.1 kJ/mol)**

isomer                                        relative enthalpy (kJ/mol)
CCO/C=C/[C@@H]1CC[C@@](/C=N/O)(S(C)(=O)=O)S1  6
CCO/C=C/[C@@H]1CC[C@](/C=N\O)(S(C)(=O)=O)S1   10
CCO/C=C/[C@@H]1CC[C@@](/C=N\O)(S(C)(=O)=O)S1  14
CCO/C=C/[C@@H]1CC[C@](/C=N/O)(S(C)(=O)=O)S1   0

**C8H13NO3 (±0.9 kJ/mol)**

isomer                      relative enthalpy (kJ/mol)
C=C[C@@H](O/C=C\COC)C(N)=O  0
C=C[C@@H](O/C=C/COC)C(N)=O  12

**C6H12N2 (±0.8 kJ/mol)**

isomer                  relative enthalpy (kJ/mol)
N[C@@H]1N[C@H]1C1CCC1   0
N[C@@H]1N[C@@H]1C1CCC1  3

**C14H13N3O2 (±1.2 kJ/mol)**

isomer                                relative enthalpy (kJ/mol)
N#Cc1cc(/C=N\[C@@H]2CCCCO2)cc2conc12  34
N#Cc1cc(/C=N/[C@@H]2CCCCO2)cc2conc12  0

**C11H15NO2 (±3 kJ/mol)**

isomer                        relative enthalpy (kJ/mol)
COCCC(=O)Cc1ccc(N)cc1         106
CC(=O)OC[C@@H](N)c1ccc(C)cc1  18
Nc1ccc([C@@H](CC=O)CCO)cc1    85
Nc1ccc([C@@H](O)/C=C/CCO)cc1  129
CC(C)c1cccc(C(=O)NCO)c1       0

**C10H15N3 (±1 kJ/mol)**

isomer                         relative enthalpy (kJ/mol)
C[C@@H](CN)[C@H]1CCc2nccnc21   2
C[C@@H](CN)[C@@H]1CCc2nccnc21  0

**C7H8OS (±1.7 kJ/mol)**

isomer                  relative enthalpy (kJ/mol)
C=CCc1ccc(O)s1          84
CC#CC=C=C[S@@](C)=O     375
S[C@@H]1C[C@H]1c1ccco1  128
C#CC/C=C/C(=O)CS        216
CC(=O)Cc1cccs1          0
C#C/C=C/C(=O)CSC        213